# Computed geometry (gas phase, Å, at the energy minimum)

23
C8H11NO3
H 0.93 -1.49 -0.72
H 1.25 0.93 -1.51
C 0.76 1.26 -0.59
H -0.90 2.04 -1.74
O -1.45 1.88 0.25
H 2.12 0.19 0.70
H -2.41 0.11 -1.34
H -1.45 -1.97 -0.33
C -0.76 1.38 -0.88
C -1.33 0.01 -1.18
H -0.90 -0.35 -2.12
C 1.05 0.26 0.53
H 0.56 -3.90 1.70
C 0.46 -1.10 0.19
C 1.27 2.59 -0.26
O 0.36 -3.33 0.95
H -1.14 2.78 0.43
H -1.55 -0.66 0.85
N 1.61 3.66 0.03
C 0.74 -2.09 1.29
C -1.05 -0.99 -0.06
O 1.24 -1.83 2.35
H 0.60 0.63 1.46

Structure: N#C[C@H]1C[C@@H](C(=O)O)CC[C@H]1O